Conformers (calculated, gas phase, atoms numbered as in the SMILES, hydrogens last, ±0.1 kcal/mol):

COC(=O)[C@H]1CSCS[C@H]1COc1ccnnn1

conformer,shape,relative energy (kcal/mol)
1,C1-O2-C3-O4 -2°; O2-C3-C5-C6 178°; S9-C10-C11-O12 178°; C10-C11-O12-C13 -163°; C11-O12-C13-C14 171°; C3 on C5 equatorial; C11 on C10 axial,0.00
2,C1-O2-C3-O4 -1°; O2-C3-C5-C6 44°; S9-C10-C11-O12 -61°; C10-C11-O12-C13 105°; C11-O12-C13-C14 -176°; C3 on C5 equatorial; C11 on C10 axial,0.34
3,C1-O2-C3-O4 -1°; O2-C3-C5-C6 40°; S9-C10-C11-O12 -70°; C10-C11-O12-C13 175°; C11-O12-C13-C14 179°; C3 on C5 equatorial; C11 on C10 axial,1.70
4,C1-O2-C3-O4 4°; O2-C3-C5-C6 -33°; S9-C10-C11-O12 -80°; C10-C11-O12-C13 -83°; C11-O12-C13-C14 179°; C3 on C5 equatorial; C11 on C10 axial,1.86
5,C1-O2-C3-O4 0°; O2-C3-C5-C6 -19°; S9-C10-C11-O12 66°; C10-C11-O12-C13 172°; C11-O12-C13-C14 -180°; C3 on C5 equatorial; C11 on C10 axial,2.25

CC(=O)N(C(=O)CC(=O)O)c1ccc2[nH]cnc2c1C(F)(F)F

conformer,shape,relative energy (kcal/mol)
1,C1-C2-N4-C5 -167°; C2-N4-C5-O6 178°; N4-C5-C7-C8 65°; C5-C7-C8-O9 12°; C7-C8-O10-H29 -179°,0.00
2,C1-C2-N4-C5 4°; C2-N4-C5-O6 -10°; N4-C5-C7-C8 -85°; C5-C7-C8-O9 6°; C7-C8-O10-H29 179°,1.41
3,C1-C2-N4-C5 -5°; C2-N4-C5-O6 0°; N4-C5-C7-C8 -79°; C5-C7-C8-O9 -4°; C7-C8-O10-H29 178°,1.90
4,C1-C2-N4-C5 180°; C2-N4-C5-O6 -176°; N4-C5-C7-C8 -73°; C5-C7-C8-O9 -17°; C7-C8-O10-H29 179°,2.18
5,C1-C2-N4-C5 175°; C2-N4-C5-O6 -179°; N4-C5-C7-C8 -179°; C5-C7-C8-O9 -97°; C7-C8-O10-H29 -177°,2.52